Bonds broken and formed (computed, gas phase, 298.15 K, bond dissociation enthalpies in kcal/mol, machine-learned potential, ±0.5 kcal/mol):

C#CCC(=O)CCC(=O)O + OO -> C#CCC(=O)CCO + O=C(O)O
Broken: C-C in C#CCC(=O)CCC(=O)O 94.5, O-O in OO 50.1
Formed: C-O in C#CCC(=O)CCO 96.0, C-O in O=C(O)O 111.2
ΔH = 144.6 - 207.2 = -62.6 kcal/mol

O=[N+]([O-])Cc1ccccc1 + S -> O=[N+]([O-])CS + c1ccccc1
Broken: C-C in O=[N+]([O-])Cc1ccccc1 102.5, S-H in S 90.9
Formed: C-S in O=[N+]([O-])CS 72.1, C-H in c1ccccc1 112.6
ΔH = 193.4 - 184.7 = 8.7 kcal/mol